Heats of reaction (computed, gas phase, 298.15 K, ±0.02 to 0.04 eV)

| reaction | ΔH (eV) |
| --- | --- |
| CC(C)(C)c1ccc2nc(Cl)[nH]c2c1 + O[N+](=O)[O-] = CC(C)(C)c1ccc2nc(Cl)[nH]c2c1[N+](=O)[O-] + O | -1.011 |
| CS(=O)(=O)CC(=O)CCCO = C=CCC(=O)CS(C)(=O)=O + O | 0.469 |
| C=C(C=CC#CC)Oc1ccccc1 + C=CC=C = C=C(Oc1ccccc1)C1CC=CCC1C#CC | -1.517 |
| CC(=S)N(C)C + C = CC + CN(C)C=S | 0.199 |
| CC(C)(C)c1cc(O)cc(C=O)c1 + NO = CC(C)(C)c1cc(O)cc(C=NO)c1 + O | -0.532 |
| CC=Cc1ccc(C)cc1 + [H][H] = CCCc1ccc(C)cc1 | -1.117 |
| C#Cc1cccc(C(=O)NCCl)c1 + [H][H] = C=Cc1cccc(C(=O)NCCl)c1 | -1.787 |
| CP(C)(=O)CC=CCC(N)=O + C = CC=CCC(N)=O + CP(C)(C)=O | 0.333 |
| COC(=O)c1scnc1OC + O = CO + COc1ncsc1C(=O)O | 0.194 |
| O=C(Nc1cnccn1)C1CCCc2nncnc21 + O = Nc1cnccn1 + O=C(O)C1CCCc2nncnc21 | 0.180 |
| CC(CCO)CC1CC1 + ClCl = CC(CC(O)Cl)CC1CC1 + Cl | -1.520 |
| CC(=O)c1cc(=O)c2ccccc2o1 + CN = CN=C(C)c1cc(=O)c2ccccc2o1 + O | -0.076 |